Computed proton affinities (isolated molecules, 298.15 K, from a machine-learned potential, ±2 kJ/mol)

CC(=O)c1cccnc1C(=O)O

| ion formed | atom | proton affinity (kJ/mol) |
| --- | --- | --- |
| CC(=O)c1ccc[nH+]c1C(=O)O | N | 900 |
| CC(=O)c1cccnc1C(O)=[OH+] | O | 895 |

CC(=O)c1cccnc1C(C)(C)C

| ion formed | atom | proton affinity (kJ/mol) |
| --- | --- | --- |
| CC(=O)c1ccc[nH+]c1C(C)(C)C | N | 953 |
| CC(=[OH+])c1cccnc1C(C)(C)C | O | 848 |

CC(=O)c1cccnc1C(F)(F)F

| ion formed | atom | proton affinity (kJ/mol) |
| --- | --- | --- |
| CC(=O)c1ccc[nH+]c1C(F)(F)F | N | 883 |
| CC(=[OH+])c1cccnc1C(F)(F)F | O | 822 |

CC(=O)c1cccnc1C(N)=O

| ion formed | atom | proton affinity (kJ/mol) |
| --- | --- | --- |
| CC(=O)c1cccnc1C(N)=[OH+] | O | 937 |
| CC(=O)c1ccc[nH+]c1C(N)=O | N | 924 |

CC(=O)c1cccnc1C1CC1

| ion formed | atom | proton affinity (kJ/mol) |
| --- | --- | --- |
| CC(=O)c1ccc[nH+]c1C1CC1 | N | 941 |
| CC(=[OH+])c1cccnc1C1CC1 | O | 872 |

CC(=O)c1cccnc1C=O

| ion formed | atom | proton affinity (kJ/mol) |
| --- | --- | --- |
| CC(=O)c1ccc[nH+]c1C=O | N | 914 |
| CC(=[OH+])c1cccnc1C=O | O | 885 |
| CC(=O)c1cccnc1C=[OH+] | O | 855 |

CC(=O)c1cccnc1Cc1ccccc1

| ion formed | atom | proton affinity (kJ/mol) |
| --- | --- | --- |
| CC(=O)c1ccc[nH+]c1Cc1ccccc1 | N | 960 |
| CC(=[OH+])c1cccnc1Cc1ccccc1 | O | 850 |

CC(=O)c1cccnc1N(C)C

| ion formed | atom | proton affinity (kJ/mol) |
| --- | --- | --- |
| CC(=O)c1cccnc1[NH+](C)C | N | 981 |
| CC(=O)c1ccc[nH+]c1N(C)C | N | 948 |

CC(=O)c1cccnc1O

| ion formed | atom | proton affinity (kJ/mol) |
| --- | --- | --- |
| CC(=O)c1ccc[nH+]c1O | N | 934 |
| CC(=[OH+])c1cccnc1O | O | 868 |

CC(=O)c1cccnc1S

| ion formed | atom | proton affinity (kJ/mol) |
| --- | --- | --- |
| CC(=O)c1ccc[nH+]c1S | N | 928 |
| CC(=[OH+])c1cccnc1S | O | 853 |
| CC(=O)c1cccnc1[SH2+] | S | 820 |

CC(=O)c1ncccc1-c1ccccc1

| ion formed | atom | proton affinity (kJ/mol) |
| --- | --- | --- |
| CC(=O)c1[nH+]cccc1-c1ccccc1 | N | 954 |
| CC(=[OH+])c1ncccc1-c1ccccc1 | O | 905 |

CC(=O)c1ncccc1Br

| ion formed | atom | proton affinity (kJ/mol) |
| --- | --- | --- |
| CC(=O)c1[nH+]cccc1Br | N | 922 |
| CC(=[OH+])c1ncccc1Br | O | 878 |